## Acidities of CNc1nc2nc(CSC)[nH]c2cc1Br, calculated (gas phase, 298.15 K, from a machine-learned potential, ±3 kJ/mol)

ion formed: atom, deprotonation enthalpy (kJ/mol)
CNc1nc2nc(CSC)[n-]c2cc1Br: N, 1391
C[N-]c1nc2nc(CSC)[nH]c2cc1Br: N, 1494